Computed positions (bohr), relaxed molecules. Atoms in the order of the SMILES, hydrogens last

atom x y z
C1 3.583 -2.169 -1.304
S2 2.561 -0.347 1.286
O3 1.154 -1.956 2.961
O4 4.689 1.038 2.227
C5 0.472 1.868 -0.040
C6 -1.591 2.843 1.658
C7 -2.265 1.351 -0.653
C8 -3.505 -1.172 -0.365
Cl9 -3.062 -3.056 -3.151
H10 4.519 -0.935 -2.652
H11 4.921 -3.529 -0.538
H12 1.969 -3.120 -2.143
H13 1.465 3.211 -1.216
H14 -1.780 1.884 3.452
H15 -1.920 4.854 1.680
H16 -2.936 2.426 -2.257
H17 -5.534 -0.951 -0.150
H18 -2.737 -2.236 1.208

Bonds of each atom but hydrogen, with their lengths:
C1: S2 3.328, H10 2.053, H11 2.056, H12 2.053
S2: C1 3.328, O3 2.716, O4 2.708, C5 3.321
O3: S2 2.716
O4: S2 2.708
C5: S2 3.321, C6 2.844, C7 2.852, H13 2.043
C6: C5 2.844, C7 2.832, H14 2.043, H15 2.038
C7: C5 2.852, C6 2.832, C8 2.826, H16 2.044
C8: C7 2.826, Cl9 3.392, H17 2.052, H18 2.048
Cl9: C8 3.392

Double bonds: S2=O3, S2=O4

SMILES: CS(=O)(=O)[C@@H]1C[C@@H]1CCl


atom x y z
C1 -0.111 -6.021 -4.370
C2 -1.149 -4.454 -2.351
C3 -1.986 -3.155 -0.677
C4 -2.987 -1.537 1.329
C5 -2.169 1.189 1.053
N6 -4.011 2.677 0.510
O7 -3.280 5.201 0.246
C8 0.482 1.846 1.436
C9 1.750 4.105 1.131
C10 4.342 3.938 1.760
C11 5.024 1.570 2.543
S12 2.536 -0.467 2.495
H13 -0.829 -5.420 -6.202
H14 -0.619 -7.994 -4.094
H15 1.940 -5.886 -4.409
H16 -5.043 -1.564 1.302
H17 -2.377 -2.256 3.167
H18 -4.861 6.004 -0.127
H19 0.839 5.800 0.483
H20 5.643 5.501 1.640
H21 6.861 0.924 3.133

Bonds of each atom but hydrogen, with their lengths:
C1: C2 2.758, H13 2.057, H14 2.056, H15 2.056
C2: C1 2.758, C3 2.278
C3: C2 2.278, C4 2.765
C4: C3 2.765, C5 2.859, H16 2.056, H17 2.066
C5: C4 2.859, N6 2.429, C8 2.758
N6: C5 2.429, O7 2.641
O7: N6 2.641, H18 1.812
C8: C5 2.758, C9 2.608, S12 3.270
C9: C8 2.608, C10 2.672, H19 2.030
C10: C9 2.672, C11 2.586, H20 2.037
C11: C10 2.586, S12 3.216, H21 2.035
S12: C8 3.270, C11 3.216

Double bond: C5=N6
Triple bond: C2#C3
Aromatic bonds: C8:C9, C8:S12, C9:C10, C10:C11, C11:S12

C5=N6 Z: C8 and O7 on the same side

SMILES: CC#CC/C(=N/O)c1cccs1